Computed isomers (isolated molecules, 298.15 K, machine-learned potential, ±1.2 kJ/mol)

C15H29N3O2S

| isomer | relative enthalpy (kJ/mol) |
| --- | --- |
| CC[C@@H]1NCC[C@@H]2[C@@H](N)[C@@H]3CCCC[C@H]3[C@H](S(N)(=O)=O)[C@@H]21 | 0.0 |
| CC[C@@H]1NCC[C@@H]2[C@@H](N)[C@@H]3CCCC[C@@H]3[C@@H](S(N)(=O)=O)[C@@H]21 | 29.4 |
| CC[C@@H]1NCC[C@@H]2[C@H](N)[C@@H]3CCCC[C@@H]3[C@@H](S(N)(=O)=O)[C@@H]21 | 54.9 |
| CC[C@@H]1NCC[C@@H]2[C@@H](N)[C@H]3CCCC[C@H]3[C@@H](S(N)(=O)=O)[C@H]21 | 59.3 |

C19H31NO2Si

| isomer | relative enthalpy (kJ/mol) |
| --- | --- |
| C[C@@H](OCC[C@@H]1CCC[C@@H](C=O)[C@@H]1[Si](C)(C)C)c1ccccn1 | 0.0 |
| C[C@@H](OCC[C@@H]1CCC[C@@H](C=O)[C@H]1[Si](C)(C)C)c1ccccn1 | 0.4 |
| C[C@@H](OCC[C@@H]1CCC[C@H](C=O)[C@H]1[Si](C)(C)C)c1ccccn1 | 3.4 |
| C[C@@H](OCC[C@@H]1CCC[C@H](C=O)[C@@H]1[Si](C)(C)C)c1ccccn1 | 14.0 |

C6H14OP2

| isomer | relative enthalpy (kJ/mol) |
| --- | --- |
| CP(C)CC(=O)P(C)C | 0.0 |
| CP(C)[C@@H]1O[C@H]1P(C)C | 111.2 |

C13H15ClO2

| isomer | relative enthalpy (kJ/mol) |
| --- | --- |
| C=CO[C@@H](/C=C/c1ccc(OC)cc1)CCl | 0.0 |
| C=CO[C@@H](/C=C\c1ccc(OC)cc1)CCl | 3.5 |

C7H11NO3

| isomer | relative enthalpy (kJ/mol) |
| --- | --- |
| NC(=O)CC(=O)/C=C/CCO | 0.0 |
| NC(=O)CC(=O)/C=C\CCO | 9.8 |

C11H13NO3

| isomer | relative enthalpy (kJ/mol) |
| --- | --- |
| COC[C@@H]1C(=O)N[C@H]1Oc1ccccc1 | 0.0 |
| COC[C@@H]1C(=O)N[C@@H]1Oc1ccccc1 | 3.1 |